Geometry and vibrations, computed (isolated molecules, Å, at the energy minimum)

CC/C=C\C=C\OC, C7H12O:

20
CC/C=C\C=C\OC C7H12O
H 0.100 -2.953 -0.776
H 0.877 -1.505 -0.182
H 1.747 2.449 0.662
C -0.308 0.924 -0.416
H 0.904 -3.335 1.532
C 0.011 -2.736 1.359
C -1.378 -0.057 -0.477
H -0.859 -3.375 1.514
H 2.196 3.861 -0.324
H -2.161 -1.981 -0.386
H -1.578 2.575 -0.798
C 1.644 2.928 -0.313
H 2.031 2.260 -1.085
C -0.574 2.227 -0.598
H 0.699 0.589 -0.216
C 0.005 -2.144 -0.049
C -1.256 -1.386 -0.328
H -2.370 0.341 -0.659
O 0.293 3.262 -0.568
H -0.023 -1.945 2.107

Vibrational wavenumbers, cm⁻¹: 26, 73, 123, 147, 229, 253, 269, 305, 339, 361, 525, 587, 637, 759, 801, 839, 885, 948, 983, 998, 1036, 1077, 1096, 1168, 1184, 1210, 1250, 1274, 1295, 1308, 1346, 1362, 1411, 1450, 1477, 1496, 1503, 1505, 1515, 1516, 1660, 1709, 3022, 3035, 3036, 3085, 3089, 3114, 3117, 3138, 3159, 3162, 3194, 3210
Zero-point energy: 4.792 eV
Entropy at 298.15 K (vibrations below 60 cm^-1 counted as 60): 400.4 J/(mol K)
Rotational constants (GHz): 4.357, 0.811, 0.717

CC/C=C/C=C/OC(C)=O, C8H12O2:

22
CC/C=C/C=C/OC(C)=O C8H12O2
C 0.334 -0.403 -0.103
H 1.403 -0.529 0.013
H -1.549 -1.421 0.046
C 0.457 4.383 -0.128
C -0.797 -3.673 0.734
C 0.606 1.957 -0.747
H 0.003 4.165 0.838
C -0.473 -1.438 0.132
C 0.099 3.305 -1.148
H 0.524 3.578 -2.118
H 1.681 1.855 -0.626
H 0.112 5.363 -0.456
O 0.069 -2.647 0.518
H -0.750 -5.708 1.323
C -0.173 0.894 -0.508
H 0.542 -4.701 2.027
O -1.987 -3.578 0.611
C -0.047 -4.905 1.135
H 1.536 4.438 0.016
H 0.641 -5.185 0.341
H -0.983 3.259 -1.279
H -1.248 0.990 -0.621

Vibrational wavenumbers, cm⁻¹: 33, 52, 71, 77, 86, 157, 182, 200, 259, 283, 339, 383, 438, 507, 548, 598, 660, 784, 820, 870, 916, 928, 943, 1004, 1010, 1038, 1071, 1095, 1118, 1158, 1195, 1254, 1265, 1289, 1319, 1325, 1342, 1383, 1411, 1413, 1480, 1487, 1490, 1506, 1513, 1678, 1723, 1816, 3028, 3038, 3068, 3074, 3114, 3121, 3129, 3142, 3143, 3175, 3184, 3228
Zero-point energy: 5.019 eV
Entropy at 298.15 K (vibrations below 60 cm^-1 counted as 60): 456.3 J/(mol K)
Rotational constants (GHz): 6.006, 0.354, 0.343

CC/C=C/C=C\OC(C)=O, C8H12O2:

22
CC/C=C/C=C\OC(C)=O C8H12O2
H 1.814 -1.428 1.030
H -0.541 0.002 -0.430
C 0.945 -0.789 0.945
H 1.675 -1.877 -1.377
H 0.773 -0.420 -4.813
C 0.332 -0.636 -0.361
C 0.795 -1.244 -1.462
H -1.937 2.832 2.283
H 0.983 -0.320 3.036
C 0.524 -0.203 2.069
H -2.981 1.453 2.594
H 1.490 0.514 -3.497
H -2.468 2.491 3.949
H -0.693 -0.483 -2.771
H -0.101 -2.079 -3.196
O -0.407 0.998 4.260
H 2.105 -1.092 -3.875
O -0.580 0.627 2.037
C 0.207 -1.097 -2.828
C -0.967 1.187 3.216
C -2.170 2.052 3.004
C 1.201 -0.487 -3.814

Vibrational wavenumbers, cm⁻¹: 31, 44, 73, 79, 103, 159, 175, 196, 240, 282, 389, 406, 472, 524, 599, 625, 676, 771, 791, 858, 916, 943, 944, 994, 1002, 1035, 1071, 1072, 1096, 1129, 1190, 1245, 1263, 1276, 1316, 1329, 1358, 1407, 1413, 1425, 1480, 1487, 1490, 1506, 1513, 1672, 1720, 1818, 3028, 3038, 3067, 3075, 3114, 3121, 3126, 3142, 3168, 3185, 3186, 3246
Zero-point energy: 5.028 eV
Entropy at 298.15 K (vibrations below 60 cm^-1 counted as 60): 453.7 J/(mol K)
Rotational constants (GHz): 3.613, 0.429, 0.395

CC/C=C\C=C/OC(C)=O, C8H12O2:

22
CC/C=C\C=C/OC(C)=O C8H12O2
C 0.508 3.098 3.161
C 0.538 0.275 -0.589
H -0.422 3.560 2.837
C 1.288 2.654 1.964
C -0.915 -1.943 -2.176
C -0.620 -3.424 -1.943
H 1.054 -0.063 -1.476
C -1.379 -1.271 -0.923
H -0.320 -3.914 -2.869
H -1.695 -1.851 -2.936
H -2.324 -1.626 -0.526
O 0.579 1.725 1.263
H -0.031 -1.450 -2.578
H -1.201 0.063 0.671
C -0.741 -0.312 -0.233
C 1.160 1.225 0.116
H 0.181 -3.546 -1.216
H 0.253 2.235 3.773
H -1.500 -3.939 -1.558
H 1.097 3.805 3.733
H 2.115 1.656 -0.138
O 2.376 3.043 1.642

Vibrational wavenumbers, cm⁻¹: 26, 40, 43, 76, 92, 144, 196, 236, 251, 273, 398, 416, 535, 559, 600, 634, 696, 762, 801, 810, 877, 938, 947, 993, 1006, 1034, 1048, 1071, 1096, 1105, 1183, 1252, 1261, 1277, 1302, 1340, 1381, 1410, 1412, 1466, 1480, 1487, 1495, 1506, 1515, 1657, 1714, 1819, 3037, 3038, 3066, 3092, 3117, 3122, 3141, 3144, 3185, 3185, 3206, 3245
Zero-point energy: 5.036 eV
Entropy at 298.15 K (vibrations below 60 cm^-1 counted as 60): 452.8 J/(mol K)
Rotational constants (GHz): 4.460, 0.430, 0.406

CC/C=C\C=C\OC(C)=O, C8H12O2:

22
CC/C=C\C=C\OC(C)=O C8H12O2
C 1.067 1.257 -0.150
H 3.353 -0.802 3.107
H -4.253 -1.826 -0.768
H 3.508 0.941 2.891
H 0.810 2.225 -0.564
C 0.073 0.214 -0.319
H 2.182 -0.970 0.897
C -3.156 -0.286 -1.737
O -1.998 -0.574 -1.081
C -4.036 -1.495 -1.781
H -3.518 -2.305 -2.290
C -1.078 0.446 -0.954
H -1.371 1.389 -1.391
C 2.900 0.072 2.642
H 2.881 2.009 0.527
H 0.251 -0.776 0.078
C 2.795 -0.101 1.127
H -4.955 -1.252 -2.302
H 3.789 -0.306 0.723
C 2.251 1.128 0.468
O -3.409 0.791 -2.201
H 1.913 0.221 3.079

Vibrational wavenumbers, cm⁻¹: 27, 34, 67, 87, 92, 143, 192, 216, 248, 304, 338, 402, 497, 523, 596, 600, 672, 764, 803, 858, 880, 926, 951, 1004, 1010, 1037, 1071, 1076, 1097, 1146, 1183, 1263, 1268, 1286, 1303, 1326, 1346, 1410, 1412, 1452, 1480, 1487, 1496, 1506, 1515, 1664, 1717, 1817, 3037, 3038, 3067, 3090, 3116, 3120, 3142, 3142, 3164, 3185, 3193, 3227
Zero-point energy: 5.028 eV
Entropy at 298.15 K (vibrations below 60 cm^-1 counted as 60): 454.0 J/(mol K)
Rotational constants (GHz): 4.083, 0.412, 0.385

CC/C=C/C=C\P(C)C, C8H15P:

24
CC/C=C/C=C\P(C)C C8H15P
P -0.722 1.626 1.493
C -2.416 1.969 2.122
C -1.146 1.289 -0.240
H -0.039 3.814 2.287
C -0.742 0.213 -0.940
C 0.466 -1.902 -1.210
H -2.952 2.671 1.481
H -2.348 2.388 3.126
H 0.441 -0.803 0.582
H 1.587 -2.892 0.295
H 3.248 -3.941 -1.271
H 3.215 -2.188 -1.479
H 0.807 -3.966 -0.854
H -1.778 2.017 -0.745
C 0.102 -0.862 -0.446
H -1.063 0.119 -1.973
C -0.150 3.364 1.301
H -0.853 3.960 0.716
H -2.979 1.039 2.179
C 2.631 -3.101 -1.586
H 0.821 3.376 0.809
H 0.118 -1.938 -2.240
C 1.348 -3.021 -0.762
H 2.403 -3.229 -2.645

Vibrational wavenumbers, cm⁻¹: 24, 49, 92, 106, 166, 192, 200, 216, 220, 226, 269, 294, 382, 444, 480, 592, 688, 723, 731, 739, 793, 830, 866, 891, 919, 928, 968, 980, 1022, 1031, 1087, 1101, 1155, 1236, 1270, 1312, 1314, 1328, 1329, 1358, 1400, 1413, 1467, 1467, 1476, 1482, 1490, 1506, 1513, 1620, 1700, 3023, 3025, 3028, 3038, 3077, 3101, 3111, 3111, 3114, 3121, 3124, 3129, 3130, 3135, 3161
Zero-point energy: 5.673 eV
Entropy at 298.15 K (vibrations below 60 cm^-1 counted as 60): 455.9 J/(mol K)
Rotational constants (GHz): 3.255, 0.454, 0.445